Bond lengths and angles, calculated (gas phase, atoms numbered as in the SMILES, hydrogens last)

CN(N)[C@@]1(S)S[C@](C)(C(F)(F)F)CC[C@@H]1Br:

bond	length (Å)
C1-N2	1.459
N2-N3	1.423
N2-C4	1.453
C4-S5	1.817
C4-S6	1.870
S6-C7	1.826
C7-C8	1.532
C7-C9	1.531
C9-F10	1.335
C9-F11	1.332
C9-F12	1.345
C7-C13	1.529
C13-C14	1.525
C14-C15	1.515
C15-Br16	1.959
C15-C4	1.528
C1-H17	1.097
C1-H18	1.085
C1-H19	1.088
N3-H20	1.011
N3-H21	1.017
S5-H22	1.342
C8-H23	1.087
C8-H24	1.088
C8-H25	1.089
C13-H26	1.091
C13-H27	1.092
C14-H28	1.088
C14-H29	1.089
C15-H30	1.085

angle	value (degrees)
C1-N2-N3	111.5
C1-N2-C4	116.5
N3-N2-C4	110.9
N2-C4-S5	110.0
N2-C4-S6	107.4
N2-C4-C15	110.7
S5-C4-S6	106.9
S5-C4-C15	113.3
S6-C4-C15	108.3
C4-S6-C7	109.0
S6-C7-C8	105.1
S6-C7-C9	110.3
S6-C7-C13	112.9
C8-C7-C9	107.3

CN(N)[C@@]1(S)S[C@](C)(C(F)(F)F)CC[C@H]1Br:

bond	length (Å)
C1-N2	1.458
N2-N3	1.423
N2-C4	1.455
C4-S5	1.853
C4-S6	1.843
S6-C7	1.842
C7-C8	1.528
C7-C9	1.532
C9-F10	1.337
C9-F11	1.334
C9-F12	1.340
C7-C13	1.531
C13-C14	1.527
C14-C15	1.521
C15-Br16	1.972
C15-C4	1.537
C1-H17	1.097
C1-H18	1.084
C1-H19	1.085
N3-H20	1.012
N3-H21	1.022
S5-H22	1.339
C8-H23	1.085
C8-H24	1.088
C8-H25	1.090
C13-H26	1.092
C13-H27	1.091
C14-H28	1.089
C14-H29	1.088
C15-H30	1.086

angle	value (degrees)
C1-N2-N3	107.1
C1-N2-C4	116.4
N3-N2-C4	113.7
N2-C4-S5	114.9
N2-C4-S6	109.5
N2-C4-C15	114.7
S5-C4-S6	100.1
S5-C4-C15	111.5
S6-C4-C15	104.5
C4-S6-C7	101.8
S6-C7-C8	112.9
S6-C7-C9	104.1
S6-C7-C13	110.8
C8-C7-C9	108.1

[SiH3]C=C=CC[C@@H]1CO1:

bond	length (Å)
Si1-C2	1.856
C2=C3	1.310
C3=C4	1.308
C4-C5	1.503
C5-C6	1.508
C6-C7	1.460
C7-O8	1.435
O8-C6	1.427
Si1-H9	1.477
Si1-H10	1.475
Si1-H11	1.476
C2-H12	1.086
C4-H13	1.083
C5-H14	1.093
C5-H15	1.091
C6-H16	1.085
C7-H17	1.082
C7-H18	1.082

angle	value (degrees)
Si1-C2-C3	120.4
C2-C3-C4	177.3
C3-C4-C5	123.3
C4-C5-C6	113.2
C5-C6-C7	122.8
C5-C6-O8	116.6
C7-C6-O8	59.6
C6-C7-O8	59.1
C7-O8-C6	61.3